# Bond dissociation enthalpy by substituent, calculated (gas phase, 298.15 K, ±0.02 eV)

| substituent | molecule | product | bond dissociation enthalpy (eV) |
| --- | --- | --- | --- |
| tert-butyl | CC(=O)COC(=O)C(O)C(C)(C)C | CC(=O)C[O] + CC(C)(C)C(O)[C]=O | 4.286 |
| dimethylamino | CC(=O)COC(=O)C(O)N(C)C | CC(=O)C[O] + CN(C)C(O)[C]=O | 4.325 |
| acetyl | CC(=O)COC(=O)C(O)C(C)=O | CC(=O)C[O] + CC(=O)C(O)[C]=O | 4.330 |
| carboxy | CC(=O)COC(=O)C(O)C(=O)O | CC(=O)C[O] + O=[C]C(O)C(=O)O | 4.335 |
| hydroxy | CC(=O)COC(=O)C(O)O | CC(=O)C[O] + O=[C]C(O)O | 4.349 |
| amino | CC(=O)COC(=O)C(N)O | CC(=O)C[O] + NC(O)[C]=O | 4.350 |
| methyl | CC(=O)COC(=O)C(C)O | CC(=O)C[O] + CC(O)[C]=O | 4.358 |
| H | CC(=O)COC(=O)CO | CC(=O)C[O] + O=[C]CO | 4.359 |
| ethyl | CCC(O)C(=O)OCC(C)=O | CCC(O)[C]=O + CC(=O)C[O] | 4.361 |
| carbamoyl | CC(=O)COC(=O)C(O)C(N)=O | CC(=O)C[O] + NC(=O)C(O)[C]=O | 4.373 |
| cyclopropyl | CC(=O)COC(=O)C(O)C1CC1 | CC(=O)C[O] + O=[C]C(O)C1CC1 | 4.379 |
| isopropyl | CC(=O)COC(=O)C(O)C(C)C | CC(=O)C[O] + CC(C)C(O)[C]=O | 4.381 |
| benzyl | CC(=O)COC(=O)C(O)Cc1ccccc1 | CC(=O)C[O] + O=[C]C(O)Cc1ccccc1 | 4.384 |
| methoxy | COC(O)C(=O)OCC(C)=O | COC(O)[C]=O + CC(=O)C[O] | 4.384 |
| bromo | CC(=O)COC(=O)C(O)Br | CC(=O)C[O] + O=[C]C(O)Br | 4.387 |
| chloro | CC(=O)COC(=O)C(O)Cl | CC(=O)C[O] + O=[C]C(O)Cl | 4.393 |
| phenyl | CC(=O)COC(=O)C(O)c1ccccc1 | CC(=O)C[O] + O=[C]C(O)c1ccccc1 | 4.413 |
| aminomethyl | CC(=O)COC(=O)C(O)CN | CC(=O)C[O] + NCC(O)[C]=O | 4.414 |
| hydroxymethyl | CC(=O)COC(=O)C(O)CO | CC(=O)C[O] + O=[C]C(O)CO | 4.414 |
| cyano | CC(=O)COC(=O)C(O)C#N | CC(=O)C[O] + N#CC(O)[C]=O | 4.431 |